## Reaction enthalpies from bond strengths (calculated, gas phase, 298.15 K, bond dissociation enthalpies in kcal/mol, ±0.5 kcal/mol)

C#CC1C=C1Oc1ccccc1 + hydrogen chloride (Cl) → C#CC1C=C1Cl + phenol (Oc1ccccc1): ΔH 0.4 kcal/mol
  broken: C-O in C#CC1C=C1Oc1ccccc1 74.9, Cl-H in hydrogen chloride (Cl) 103.0
  formed: C-Cl in C#CC1C=C1Cl 89.9, O-H in phenol (Oc1ccccc1) 87.6

C#CCC1=CC1CC#N + hydrogen chloride (Cl) → chloroacetylene (C#CCl) + CC1=CC1CC#N: ΔH 14.6 kcal/mol
  broken: C-C in C#CCC1=CC1CC#N 108.9, Cl-H in hydrogen chloride (Cl) 103.0
  formed: C-Cl in chloroacetylene (C#CCl) 109.6, C-H in CC1=CC1CC#N 87.7